Bonds broken and formed (calculated, isolated molecules, 298.15 K, bond dissociation enthalpies in kcal/mol, ±0.5 kcal/mol):

FC(Cl)c1ccccc1 + N → Nc1ccc(C(F)Cl)cc1 + [H][H]: ΔH 10.8 kcal/mol
  broken: C-H in FC(Cl)c1ccccc1 112.9, N-H in N 107.2
  formed: C-N in Nc1ccc(C(F)Cl)cc1 105.2, H-H in [H][H] 104.1

CC(C)(C)CC(=O)c1cccc(N)c1 + CCl → C + CC(C)(CCl)CC(=O)c1cccc(N)c1: ΔH -5.9 kcal/mol
  broken: H-C in CC(C)(C)CC(=O)c1cccc(N)c1 102.6, C-Cl in CCl 83.6
  formed: H-C in C 104.7, C-Cl in CC(C)(CCl)CC(=O)c1cccc(N)c1 87.4

O=CCCC(Cl)CC(=O)O + Br → O=C(O)CC(Cl)CBr + CC=O: ΔH 5.1 kcal/mol
  broken: C-C in O=CCCC(Cl)CC(=O)O 83.6, Br-H in Br 87.2
  formed: C-Br in O=C(O)CC(Cl)CBr 70.4, C-H in CC=O 95.3